# Conformers (calculated, isolated molecules, atoms numbered as in the SMILES, hydrogens last, from a machine-learned potential, ±0.4 kJ/mol)

## C=C(/C=C\S)COC

| conformer | shape | energy above the lowest (kJ/mol) |
| --- | --- | --- |
| 1 | C1-C2-C3-C4 -176°; C3-C4-S5-H13 20°; C1-C2-C6-O7 111°; C2-C6-O7-C8 -65° | 0.0 |
| 2 | C1-C2-C3-C4 37°; C3-C4-S5-H13 163°; C1-C2-C6-O7 -130°; C2-C6-O7-C8 64° | 1.9 |
| 3 | C1-C2-C3-C4 -171°; C3-C4-S5-H13 21°; C1-C2-C6-O7 102°; C2-C6-O7-C8 -180° | 2.8 |
| 4 | C1-C2-C3-C4 177°; C3-C4-S5-H13 -158°; C1-C2-C6-O7 118°; C2-C6-O7-C8 176° | 3.1 |
| 5 | C1-C2-C3-C4 -180°; C3-C4-S5-H13 -180°; C1-C2-C6-O7 0°; C2-C6-O7-C8 180° | 4.4 |

## C=C(/C=C/S)P(C)C

| conformer | shape | energy above the lowest (kJ/mol) |
| --- | --- | --- |
| 1 | C1-C2-C3-C4 170°; C3-C4-S5-H13 -1°; C1-C2-P6-C7 6° | 0.0 |
| 2 | C1-C2-C3-C4 -170°; C3-C4-S5-H13 -158°; C1-C2-P6-C7 -5° | 0.6 |
| 3 | C1-C2-C3-C4 -180°; C3-C4-S5-H13 0°; C1-C2-P6-C7 -51° | 6.8 |
| 4 | C1-C2-C3-C4 -179°; C3-C4-S5-H13 179°; C1-C2-P6-C7 50° | 7.6 |
| 5 | C1-C2-C3-C4 40°; C3-C4-S5-H13 4°; C1-C2-P6-C7 -140° | 8.2 |

## C=C(/C=C\S)[Si](C)(C)C

| conformer | shape | energy above the lowest (kJ/mol) |
| --- | --- | --- |
| 1 | C1-C2-C3-C4 -63°; C3-C4-S5-H14 1°; C1-C2-Si6-C7 -124° | 0.0 |
| 2 | C1-C2-C3-C4 47°; C3-C4-S5-H14 161°; C1-C2-Si6-C7 2° | 0.4 |